Bond lengths and angles of C=CC[C@H]1C=C[C@@H](CC(=O)O)C=C1, computed (gas phase, atoms numbered as in the SMILES, hydrogens last):

bond,length (Å)
C1=C2,1.332
C2-C3,1.496
C3-C4,1.548
C4-C5,1.499
C5=C6,1.333
C6-C7,1.500
C7-C8,1.533
C8-C9,1.503
C9=O10,1.203
C9-O11,1.350
C7-C12,1.501
C12=C13,1.332
C13-C4,1.498
C1-H14,1.082
C1-H15,1.081
C2-H16,1.085
C3-H17,1.092
C3-H18,1.093
C4-H19,1.096
C5-H20,1.085
C6-H21,1.084
C7-H22,1.094
C8-H23,1.091
C8-H24,1.093
O11-H25,0.965
C12-H26,1.083
C13-H27,1.084

angle,value (degrees)
C1-C2-C3,124.4
C2-C3-C4,113.3
C3-C4-C5,111.3
C3-C4-C13,111.1
C5-C4-C13,111.8
C4-C5-C6,123.8
C5-C6-C7,123.8
C6-C7-C8,109.4
C6-C7-C12,111.9
C8-C7-C12,110.8
C7-C8-C9,113.2
C8-C9-O10,126.1
C8-C9-O11,111.5
O10-C9-O11,122.4